## Calculated conformers (isolated molecules, atoms numbered as in the SMILES, hydrogens last, ±0.4 kJ/mol)

### C=C[C@H](S/C=C/CC(C)=O)C(N)=O

conformer,shape,energy above the lowest (kJ/mol)
1,C1-C2-C3-S4 -104°; C2-C3-S4-C5 -180°; C3-S4-C5-C6 -80°; C5-C6-C7-C8 -104°; C6-C7-C8-C9 -165°; hydrogen bond N12-H···O10 2.08 Å,0.00
2,C1-C2-C3-S4 -14°; C2-C3-S4-C5 -72°; C3-S4-C5-C6 -139°; C5-C6-C7-C8 -127°; C6-C7-C8-C9 170°,0.50
3,C1-C2-C3-S4 -109°; C2-C3-S4-C5 67°; C3-S4-C5-C6 141°; C5-C6-C7-C8 -111°; C6-C7-C8-C9 85°,5.41
4,C1-C2-C3-S4 109°; C2-C3-S4-C5 165°; C3-S4-C5-C6 -63°; C5-C6-C7-C8 -110°; C6-C7-C8-C9 -170°; hydrogen bond N12-H···O10 2.09 Å,5.50
5,C1-C2-C3-S4 -103°; C2-C3-S4-C5 -53°; C3-S4-C5-C6 -102°; C5-C6-C7-C8 -107°; C6-C7-C8-C9 -41°,6.98

### CC(C)C/C=C/c1cccc(N(C)C)c1

conformer,shape,energy above the lowest (kJ/mol)
1,C1-C2-C4-C5 63°; C2-C4-C5-C6 -118°; C5-C6-C7-C8 0°; C10-C11-N12-C13 162°,0.00
2,C1-C2-C4-C5 65°; C2-C4-C5-C6 -119°; C5-C6-C7-C8 -5°; C10-C11-N12-C13 162°,0.03
3,C1-C2-C4-C5 63°; C2-C4-C5-C6 -119°; C5-C6-C7-C8 165°; C10-C11-N12-C13 165°,0.18
4,C1-C2-C4-C5 -173°; C2-C4-C5-C6 -119°; C5-C6-C7-C8 -164°; C10-C11-N12-C13 20°,0.19

### CP(C)[C@H]1O[C@H]1c1ccc([N+](=O)[O-])cc1

conformer,shape,energy above the lowest (kJ/mol)
1,C1-P2-C4-O5 98°; O5-C6-C7-C8 -175°; C9-C10-N11-O12 178°,0.00
2,C1-P2-C4-O5 94°; O5-C6-C7-C8 4°; C9-C10-N11-O12 0°,0.03
3,C1-P2-C4-O5 -23°; O5-C6-C7-C8 145°; C9-C10-N11-O12 -1°,3.69
4,C1-P2-C4-O5 -158°; O5-C6-C7-C8 -19°; C9-C10-N11-O12 -180°,15.19

### CP(C)[C@H]1O[C@@H]1c1ccc([N+](=O)[O-])cc1

conformer,shape,energy above the lowest (kJ/mol)
1,C1-P2-C4-O5 -38°; O5-C6-C7-C8 163°; C9-C10-N11-O12 1°,0.00
2,C1-P2-C4-O5 84°; O5-C6-C7-C8 164°; C9-C10-N11-O12 0°,2.66
3,C1-P2-C4-O5 86°; O5-C6-C7-C8 -16°; C9-C10-N11-O12 179°,2.79
4,C1-P2-C4-O5 -158°; O5-C6-C7-C8 -15°; C9-C10-N11-O12 -2°,7.06

### CS(=O)(=O)[C@H]1C[C@H](CO)CO1

conformer,shape,energy above the lowest (kJ/mol)
1,C1-S2-C5-C6 -174°; C6-C7-C8-O9 -178°; C7-C8-O9-H21 177°,0.00
2,C1-S2-C5-C6 -173°; C6-C7-C8-O9 -57°; C7-C8-O9-H21 -178°,1.43
3,C1-S2-C5-C6 -175°; C6-C7-C8-O9 62°; C7-C8-O9-H21 -179°,1.60
4,C1-S2-C5-C6 -174°; C6-C7-C8-O9 59°; C7-C8-O9-H21 64°,3.44
5,C1-S2-C5-C6 -174°; C6-C7-C8-O9 61°; C7-C8-O9-H21 180°,3.85

### CS(=O)(=O)[C@H]1C[C@@H](CO)CO1

conformer,shape,energy above the lowest (kJ/mol)
1,C1-S2-C5-C6 -164°; C6-C7-C8-O9 -45°; C7-C8-O9-H21 91°; hydrogen bond O9-H···O3 2.12 Å,0.00
2,C1-S2-C5-C6 -168°; C6-C7-C8-O9 71°; C7-C8-O9-H21 -34°; hydrogen bond O9-H···O3 2.00 Å,0.22
3,C1-S2-C5-C6 -174°; C6-C7-C8-O9 176°; C7-C8-O9-H21 70°,5.25
4,C1-S2-C5-C6 -169°; C6-C7-C8-O9 -179°; C7-C8-O9-H21 -170°,5.72
5,C1-S2-C5-C6 -174°; C6-C7-C8-O9 -67°; C7-C8-O9-H21 73°,6.24